# Proton affinities, computed (isolated molecules, 298.15 K, ±0.4 kcal/mol)

## CN=CCC(C)C

ion formed,atom,proton affinity (kcal/mol)
C[NH+]=CCC(C)C,N,226.4

## CC(C)c1cnc(C#N)cn1

ion formed,atom,proton affinity (kcal/mol)
CC(C)c1cnc(C#N)c[nH+]1,N,204.6
CC(C)c1c[nH+]c(C#N)cn1,N,202.1
CC(C)c1cnc(C#[NH+])cn1,N,189.7

## CS(=O)(=O)CC=N

ion formed,atom,proton affinity (kcal/mol)
CS(=O)(=O)CC=[NH2+],N,213.1